Isomers of C12H17N5OS (calculated, isolated molecules, 298.15 K, from a machine-learned potential, ±0.3 kcal/mol)

{"isomer": "C[C@H](NC(=O)c1c[nH]cn1)N[C@H]1CC[C@H](C#N)SC1", "relative_enthalpy_kcal_per_mol": 2.4}
{"isomer": "C[C@H](NC(=O)c1c[nH]cn1)N[C@@H]1CC[C@@H](C#N)SC1", "relative_enthalpy_kcal_per_mol": 0.8}
{"isomer": "C[C@H](NC(=O)c1c[nH]cn1)N[C@@H]1CC[C@H](C#N)SC1", "relative_enthalpy_kcal_per_mol": 0.0}